Computed conformers (isolated molecules, atoms numbered as in the SMILES, hydrogens last, machine-learned potential, ±0.1 kcal/mol)

C=CC[C@@H]1CC[C@@H](C(F)F)C1=O:

conformer: shape | energy above the lowest (kcal/mol)
1: C1-C2-C3-C4 118°; C2-C3-C4-C5 -67°; C6-C7-C8-F9 -64° | 0.00
2: C1-C2-C3-C4 -115°; C2-C3-C4-C5 61°; C6-C7-C8-F9 -65° | 0.07
3: C1-C2-C3-C4 101°; C2-C3-C4-C5 54°; C6-C7-C8-F9 -65° | 0.53
4: C1-C2-C3-C4 120°; C2-C3-C4-C5 -168°; C6-C7-C8-F9 -63° | 0.88
5: C1-C2-C3-C4 107°; C2-C3-C4-C5 54°; C6-C7-C8-F9 52° | 1.77

C=CC[C@@H]1CC[C@H](C(F)F)C1=O:

1: C1-C2-C3-C4 118°; C2-C3-C4-C5 -68°; C6-C7-C8-F9 -53° | 0.00
2: C1-C2-C3-C4 -118°; C2-C3-C4-C5 57°; C6-C7-C8-F9 67° | 0.09
3: C1-C2-C3-C4 -119°; C2-C3-C4-C5 -64°; C6-C7-C8-F9 -51° | 0.27
4: C1-C2-C3-C4 -6°; C2-C3-C4-C5 -73°; C6-C7-C8-F9 67° | 0.56
5: C1-C2-C3-C4 105°; C2-C3-C4-C5 53°; C6-C7-C8-F9 -49° | 0.81

C=CC[C@@H]1CC[C@@H](CC(=O)O)C1=O:

1: C1-C2-C3-C4 118°; C2-C3-C4-C5 -66°; C6-C7-C8-C9 63°; C7-C8-C9-O10 7°; C8-C9-O11-H27 -178° | 0.00
2: C1-C2-C3-C4 99°; C2-C3-C4-C5 53°; C6-C7-C8-C9 63°; C7-C8-C9-O10 6°; C8-C9-O11-H27 -178° | 0.61
3: C1-C2-C3-C4 121°; C2-C3-C4-C5 -168°; C6-C7-C8-C9 63°; C7-C8-C9-O10 7°; C8-C9-O11-H27 -178° | 0.99
4: C1-C2-C3-C4 -116°; C2-C3-C4-C5 -64°; C6-C7-C8-C9 -72°; C7-C8-C9-O10 -9°; C8-C9-O11-H27 179° | 1.03
5: C1-C2-C3-C4 100°; C2-C3-C4-C5 55°; C6-C7-C8-C9 -72°; C7-C8-C9-O10 -10°; C8-C9-O11-H27 178° | 1.12

C=CC[C@@H]1CC[C@H](CC(=O)O)C1=O:

1: C1-C2-C3-C4 116°; C2-C3-C4-C5 -70°; C6-C7-C8-C9 72°; C7-C8-C9-O10 12°; C8-C9-O11-H27 -179° | 0.00
2: C1-C2-C3-C4 -3°; C2-C3-C4-C5 -74°; C6-C7-C8-C9 -62°; C7-C8-C9-O10 -2°; C8-C9-O11-H27 179° | 0.12
3: C1-C2-C3-C4 120°; C2-C3-C4-C5 -180°; C6-C7-C8-C9 -63°; C7-C8-C9-O10 -4°; C8-C9-O11-H27 178° | 0.38
4: C1-C2-C3-C4 -118°; C2-C3-C4-C5 -72°; C6-C7-C8-C9 72°; C7-C8-C9-O10 12°; C8-C9-O11-H27 -178° | 0.87
5: C1-C2-C3-C4 117°; C2-C3-C4-C5 -70°; C6-C7-C8-C9 63°; C7-C8-C9-O10 -114°; C8-C9-O11-H27 -179° | 1.05

C=CC[C@@H]1CC[C@H](CC=C)C1=O:

1: C1-C2-C3-C4 99°; C2-C3-C4-C5 52°; C6-C7-C8-C9 68°; C7-C8-C9-C10 -117° | 0.00
2: C1-C2-C3-C4 -5°; C2-C3-C4-C5 -73°; C6-C7-C8-C9 -62°; C7-C8-C9-C10 114° | 0.26
3: C1-C2-C3-C4 112°; C2-C3-C4-C5 53°; C6-C7-C8-C9 -58°; C7-C8-C9-C10 118° | 0.29
4: C1-C2-C3-C4 118°; C2-C3-C4-C5 -67°; C6-C7-C8-C9 74°; C7-C8-C9-C10 3° | 0.35
5: C1-C2-C3-C4 99°; C2-C3-C4-C5 52°; C6-C7-C8-C9 73°; C7-C8-C9-C10 6° | 0.83

C=CC[C@@H]1CC[C@@H](CF)C1=O:

1: C1-C2-C3-C4 118°; C2-C3-C4-C5 -66°; C6-C7-C8-F9 55° | 0.00
2: C1-C2-C3-C4 -115°; C2-C3-C4-C5 62°; C6-C7-C8-F9 -65° | 0.50
3: C1-C2-C3-C4 -5°; C2-C3-C4-C5 -73°; C6-C7-C8-F9 55° | 0.68
4: C1-C2-C3-C4 -116°; C2-C3-C4-C5 -63°; C6-C7-C8-F9 -64° | 0.85
5: C1-C2-C3-C4 102°; C2-C3-C4-C5 55°; C6-C7-C8-F9 -64° | 0.93